Conformers of OOC/C=C\[C@H]1CO1, calculated (gas phase, atoms numbered as in the SMILES, hydrogens last, ±0.004 eV)

conformer: shape | relative energy (eV)
1: H9-O1-O2-C3 -107°; O1-O2-C3-C4 71°; O2-C3-C4-C5 21°; C4-C5-C6-C7 -160°; hydrogen bond O1-H···O8 1.96 Å | 0.000
2: H9-O1-O2-C3 93°; O1-O2-C3-C4 -73°; O2-C3-C4-C5 104°; C4-C5-C6-C7 148° | 0.007
3: H9-O1-O2-C3 -103°; O1-O2-C3-C4 71°; O2-C3-C4-C5 -126°; C4-C5-C6-C7 61° | 0.073
4: H9-O1-O2-C3 113°; O1-O2-C3-C4 65°; O2-C3-C4-C5 -158°; C4-C5-C6-C7 -90° | 0.080
5: H9-O1-O2-C3 -101°; O1-O2-C3-C4 73°; O2-C3-C4-C5 -135°; C4-C5-C6-C7 -94° | 0.088